Conformers of C=C(N)CO/C=C/NC(C)=O (computed, isolated molecules, atoms numbered as in the SMILES, hydrogens last, ±0.4 kJ/mol)

conformer: shape | ΔE (kJ/mol)
1: C1-C2-N3-H14 148°; C1-C2-C4-O5 -132°; C2-C4-O5-C6 -179°; C4-O5-C6-C7 -1°; C6-C7-N8-C9 179° | 0.0
2: C1-C2-N3-H14 20°; C1-C2-C4-O5 -130°; C2-C4-O5-C6 66°; C4-O5-C6-C7 -146°; C6-C7-N8-C9 -176° | 3.0
3: C1-C2-N3-H14 154°; C1-C2-C4-O5 -143°; C2-C4-O5-C6 74°; C4-O5-C6-C7 -4°; C6-C7-N8-C9 1° | 3.6
4: C1-C2-N3-H14 20°; C1-C2-C4-O5 -131°; C2-C4-O5-C6 68°; C4-O5-C6-C7 164°; C6-C7-N8-C9 -177° | 4.2
5: C1-C2-N3-H14 -19°; C1-C2-C4-O5 134°; C2-C4-O5-C6 177°; C4-O5-C6-C7 2°; C6-C7-N8-C9 2° | 4.7